Enthalpies of isomers, computed (isolated molecules, 298.15 K)

**C9H15N (±0.2 kcal/mol)**

isomer	enthalpy above the lowest of these (kcal/mol)
C=C[C@@H]1C[C@H]2CCC[C@@H]2N1	11.5
C=C[C@@H]1C[C@@H]2CCC[C@H]2N1	11.4
C=C[C@@H]1C[C@H]2CCC[C@H]2N1	1.3
C=C[C@@H]1C[C@@H]2CCC[C@@H]2N1	0.0

**C12H14BF3 (±0.7 kcal/mol)**

isomer	enthalpy above the lowest of these (kcal/mol)
FC(F)(F)c1ccc(CBC2CCC2)cc1	1.7
FC(F)(F)c1ccc(BCC2CCC2)cc1	0.0

**C14H21N3O2 (±0.3 kcal/mol)**

isomer	enthalpy above the lowest of these (kcal/mol)
CC(=O)[C@@H]1CN[C@@H](CCc2conn2)[C@@H]2CCC[C@@H]21	4.1
CC(=O)[C@@H]1CN[C@H](CCc2conn2)[C@@H]2CCC[C@@H]21	2.7
CC(=O)[C@@H]1CN[C@@H](CCc2conn2)[C@H]2CCC[C@@H]21	1.9
CC(=O)[C@@H]1CN[C@@H](CCc2conn2)[C@H]2CCC[C@H]21	0.0